# Enthalpies of homolysis, calculated (gas phase, 298.15 K, ±1.8 kJ/mol)

## N#Cc1ccc(PCCO)cc1

bond  radicals formed                                 enthalpy of homolysis (kJ/mol)
C-C   [C]#N + OCCPc1cc[c]cc1                          559
C-P   N#Cc1cc[c]cc1 + OCC[PH]                         358
C-P   N#Cc1ccc([PH])cc1 + [CH2]CO                     287
C-C   [CH2]Pc1ccc(C#N)cc1 + [CH2]O                    348
C-O   [CH2]CPc1ccc(C#N)cc1 + [OH] (hydroxyl radical)  387
C-H   N#Cc1[c]cc(PCCO)cc1 + [H] (hydrogen atom)       476
C-H   N#Cc1c[c]c(PCCO)cc1 + [H] (hydrogen atom)       471
P-H   N#Cc1ccc([P]CCO)cc1 + [H] (hydrogen atom)       326
C-H   N#Cc1ccc(P[CH]CO)cc1 + [H] (hydrogen atom)      404
C-H   N#Cc1ccc(PC[CH]O)cc1 + [H] (hydrogen atom)      390
O-H   N#Cc1ccc(PCC[O])cc1 + [H] (hydrogen atom)       439

## NC(=O)CP

bond  radicals formed                    enthalpy of homolysis (kJ/mol)
C-N   [NH2] (amino radical) + O=[C]CP    409
C-C   N[C]=O + [CH2]P                    348
C-P   [CH2]C(N)=O + [PH2]                283
N-H   [NH]C(=O)CP + [H] (hydrogen atom)  472
C-H   NC(=O)[CH]P + [H] (hydrogen atom)  384
P-H   NC(=O)C[PH] + [H] (hydrogen atom)  342

## NC(=O)CPC=O

bond  radicals formed                        enthalpy of homolysis (kJ/mol)
C-N   [NH2] (amino radical) + O=[C]CPC=O     420
C-C   N[C]=O + [CH2]PC=O                     358
C-P   [CH2]C(N)=O + O=C[PH]                  302
C-P   NC(=O)C[PH] + [CH]=O (formyl radical)  275
N-H   [NH]C(=O)CPC=O + [H] (hydrogen atom)   475
C-H   NC(=O)[CH]PC=O + [H] (hydrogen atom)   391
P-H   NC(=O)C[P]C=O + [H] (hydrogen atom)    335
C-H   NC(=O)CP[C]=O + [H] (hydrogen atom)    353